Geometry, computed (isolated molecules, Å, at the energy minimum)

20
C7H10O3
H -0.741 -0.090 -0.577
C 0.529 0.833 2.936
H -0.980 -2.663 -3.048
O 1.597 1.020 3.446
C 1.508 0.437 0.849
H 1.033 -0.522 -3.035
H 2.429 0.640 1.371
C 1.417 0.123 -0.446
H -2.004 -0.596 -2.498
H -1.315 -0.053 3.512
H 2.344 0.072 -1.001
C -0.802 0.901 3.616
C -1.156 -0.735 -3.174
H -0.658 1.139 4.663
H -1.415 1.662 3.138
C 0.178 -0.149 -1.149
O -1.166 -2.036 -3.750
C 0.120 -0.452 -2.454
O 0.366 0.524 1.617
H -1.283 -0.053 -4.015
SMILES: CC(=O)O/C=C\C=C\CO

16
C6H7ClO2
O 0.216 -0.739 -0.269
C -0.404 1.797 0.835
O -0.036 -2.310 -1.876
C 0.471 -1.948 -0.852
H -1.667 1.902 -0.941
H -1.084 -0.297 -1.832
C -0.672 0.092 -0.915
H -0.235 3.330 2.299
H 1.651 -3.671 -0.500
H 0.296 1.171 1.372
C -0.966 1.288 -0.396
H 2.372 -2.146 0.074
Cl -1.766 4.129 0.677
C 1.452 -2.718 -0.026
H 1.047 -2.870 0.972
C -0.677 2.989 1.378
SMILES: CC(=O)O/C=C\C=C/Cl

16
C6H7ClO2
O -2.979 -0.292 -0.070
C 1.925 -0.059 -0.624
C -2.207 0.566 2.045
C 3.170 -0.126 -1.102
C -2.081 0.055 0.644
H -1.774 1.561 2.111
H 3.409 -0.478 -2.094
O -0.768 0.034 0.271
H 0.952 -0.824 -2.423
C 0.783 -0.462 -1.419
H -1.338 -0.715 -1.585
H -1.651 -0.082 2.719
Cl 4.545 0.347 -0.181
C -0.485 -0.418 -0.998
H -3.254 0.591 2.325
H 1.753 0.302 0.381
SMILES: CC(=O)O/C=C\C=C\Cl

18
C6H9NO2
C 1.987 0.389 2.385
C 0.621 0.068 0.382
H -1.227 -1.604 -3.709
H -0.104 0.613 2.360
N 2.231 0.767 3.700
O -0.629 -0.256 -1.575
H -2.738 -0.715 -4.028
H 1.506 -0.160 -0.200
H 2.877 0.155 1.815
C -1.747 -0.656 -3.593
C 0.785 0.376 1.785
H -1.515 0.255 0.245
H -1.159 0.107 -4.098
H 1.418 0.770 4.294
C -1.861 -0.321 -2.138
H 3.006 0.297 4.135
O -2.884 -0.134 -1.535
C -0.567 0.049 -0.226
SMILES: CC(=O)O/C=C/C=C/N